# Geometry (computed, isolated molecules, Å, at the energy minimum)

25
C12H9FN2O
H 3.3672 2.1294 -1.5139
C 3.5569 0.0632 -0.9708
H -5.5752 -0.4499 2.2466
H 5.4354 0.9930 -1.5771
C -4.6824 0.2668 0.3810
N -3.3903 0.3359 -0.0346
C 1.5294 -1.0386 -0.2787
C 0.8189 0.1531 -0.4722
C 2.8472 1.2452 -1.1672
C 5.0057 0.0324 -1.2399
O 5.7064 -0.9470 -1.1160
N -0.5736 0.2350 -0.2948
C -1.1453 -0.1844 0.7485
H -3.0486 0.6795 -0.9143
C -2.5700 -0.1487 0.9466
C -3.3581 -0.5357 2.0129
C -4.6979 -0.2704 1.6516
H 1.0071 -1.9210 0.0607
C 2.8883 -1.0810 -0.5315
H 3.4532 -1.9919 -0.3920
C 1.4808 1.2900 -0.9337
H -5.4876 0.5995 -0.2486
H 0.9135 2.1943 -1.0987
H -2.9965 -0.9550 2.9345
F -0.4846 -0.6938 1.8017
SMILES: O=Cc1ccc(/N=C(\F)c2ccc[nH]2)cc1